**Conformers of NNc1ccc2cnc(COc3ncns3)cc2c1 (calculated, isolated molecules, atoms numbered as in the SMILES, hydrogens last, ±0.004 eV)**

conformer: shape | ΔE (eV)
1: H20-N1-N2-C3 37°; N1-N2-C3-C4 -163°; N8-C9-C10-O11 78°; C9-C10-O11-C12 83°; C10-O11-C12-N13 7° | 0.000
2: H20-N1-N2-C3 36°; N1-N2-C3-C4 -162°; N8-C9-C10-O11 81°; C9-C10-O11-C12 85°; C10-O11-C12-N13 5° | 0.000
3: H20-N1-N2-C3 37°; N1-N2-C3-C4 -164°; N8-C9-C10-O11 79°; C9-C10-O11-C12 -179°; C10-O11-C12-N13 -2° | 0.034
4: H20-N1-N2-C3 -147°; N1-N2-C3-C4 -165°; N8-C9-C10-O11 78°; C9-C10-O11-C12 84°; C10-O11-C12-N13 6° | 0.047
5: H20-N1-N2-C3 -34°; N1-N2-C3-C4 -30°; N8-C9-C10-O11 77°; C9-C10-O11-C12 82°; C10-O11-C12-N13 7° | 0.062